Computed positions (Å), relaxed positions (Å), forces (kcal/mol/Å, ±0.2) and work on the way back, half of force times distance (kcal/mol), distorted molecules. Atoms in the order of the SMILES, hydrogens last

C=CO[C@@H](/C=C/B(O)O)C(C)=O

23
positions, relaxed positions, forces, work
C -1.414 -2.530 1.906 -1.367 -2.522 1.885 56.2 -17.0 49.9 0.7
C -1.695 -1.945 0.799 -1.767 -1.891 0.781 -109.0 49.3 -110.5 6.2
O -1.089 -0.986 -0.013 -1.085 -0.971 0.051 12.7 -14.2 32.2 0.9
C 0.232 -0.662 0.432 0.235 -0.701 0.475 -11.0 -56.7 48.5 2.1
C 0.989 0.108 -0.524 0.951 0.085 -0.582 -70.4 9.7 -73.9 3.4
C 0.485 0.534 -1.708 0.403 0.533 -1.716 -81.5 -17.8 22.6 3.3
B 1.195 1.335 -2.791 1.227 1.343 -2.755 105.0 -20.6 108.6 3.6
O 2.541 1.649 -2.470 2.541 1.605 -2.480 -30.5 -13.5 2.4 0.3
O 0.627 1.719 -3.846 0.589 1.749 -3.893 -32.3 68.9 -138.7 4.9
C 0.217 0.065 1.782 0.274 0.125 1.769 138.8 22.1 58.5 4.2
C -0.844 1.040 1.966 -0.860 1.078 2.003 -41.7 62.8 23.9 2.0
O 1.298 0.048 2.576 1.223 0.015 2.511 -122.8 -11.0 -88.6 7.7
H -0.412 -2.337 2.335 -0.409 -2.368 2.355 -19.4 -13.3 6.0 0.2
H -2.123 -3.246 2.302 -2.043 -3.232 2.335 7.1 4.5 3.5 0.4
H -2.783 -2.054 0.340 -2.739 -2.063 0.342 55.9 -1.5 21.2 1.3
H 0.736 -1.640 0.639 0.773 -1.633 0.668 0.5 15.7 -6.5 0.0
H 1.965 0.222 -0.337 1.990 0.294 -0.351 82.1 12.0 20.6 1.3
H -0.686 0.381 -1.862 -0.638 0.304 -1.911 60.0 2.6 7.4 1.2
H 2.943 2.186 -3.133 3.010 2.103 -3.150 12.9 10.5 -11.7 0.1
H 1.179 2.306 -4.460 1.128 2.245 -4.510 -31.4 -33.4 32.5 1.0
H -1.115 1.672 1.032 -1.077 1.638 1.094 17.1 -29.8 29.9 1.8
H -1.769 0.503 2.229 -1.756 0.513 2.260 2.9 3.2 -3.4 0.0
H -0.646 1.778 2.838 -0.603 1.748 2.818 -1.2 -32.4 -34.5 0.8

Sum of the work: 47.3 kcal/mol. Energy above the relaxed shape: 48.9 kcal/mol

C=CNC(=O)NC1CC1

19
positions, relaxed positions, forces, work
C 2.798 -1.827 0.869 2.857 -1.734 0.766 43.3 52.3 -191.5 13.6
C 2.492 -1.122 -0.282 2.362 -1.023 -0.248 -179.9 -70.2 205.6 11.7
N 1.113 -0.710 -0.387 1.077 -0.496 -0.271 -160.5 36.0 68.7 10.7
C 0.479 0.143 -1.382 0.631 0.273 -1.321 157.0 39.1 -55.0 12.8
O 1.288 0.524 -2.268 1.305 0.516 -2.303 -25.3 -25.5 4.0 -0.2
N -0.685 0.793 -1.327 -0.644 0.771 -1.163 91.2 -173.8 319.6 30.0
C -1.501 0.148 -0.004 -1.588 0.259 -0.224 -61.9 -33.7 -483.9 54.1
C -2.708 1.040 0.269 -2.593 1.225 0.318 34.1 109.8 27.2 12.8
C -1.509 0.466 1.160 -1.490 0.727 1.206 51.8 261.0 289.4 41.2
H 3.744 -2.151 0.769 3.863 -2.115 0.712 76.7 -28.6 8.7 3.8
H 2.429 -1.798 1.748 2.278 -1.948 1.654 -80.3 -2.6 123.8 0.4
H 2.911 -0.718 -1.007 2.926 -0.801 -1.141 113.1 55.8 -152.6 8.8
H 0.263 -0.704 0.556 0.485 -0.609 0.532 101.4 -19.6 -75.2 11.2
H -1.091 1.191 -1.979 -1.001 1.163 -2.018 -110.4 103.0 -179.8 -2.9
H -1.989 -0.593 -0.581 -1.926 -0.759 -0.381 7.8 -50.8 18.8 6.3
H -2.647 2.287 0.034 -2.520 2.244 -0.029 10.4 -87.7 17.0 2.0
H -3.760 0.840 0.415 -3.594 0.862 0.492 9.6 -28.6 1.2 0.5
H -0.659 1.385 1.583 -0.693 1.418 1.433 -57.3 -53.9 -40.7 3.1
H -1.572 -0.027 1.993 -1.741 0.024 1.986 -20.8 -82.1 94.5 -0.7

Sum of the work: 219.3 kcal/mol. Energy above the relaxed shape: 226.1 kcal/mol